**Calculated bond dissociation enthalpy by substituent (isolated molecules, 298.15 K, ±2 kJ/mol)**

| substituent | molecule | product | bond dissociation enthalpy (kJ/mol) |
| --- | --- | --- | --- |
| tert-butyl | CC(C)(C)N1CCC(F)CC1 | CC(C)(C)N1C[CH]C(F)CC1 + [H] | 423 |
| ethyl | CCN1CCC(F)CC1 | CCN1C[CH]C(F)CC1 + [H] | 424 |
| amino | NN1CCC(F)CC1 | NN1C[CH]C(F)CC1 + [H] | 424 |
| methyl | CN1CCC(F)CC1 | CN1C[CH]C(F)CC1 + [H] | 424 |
| benzyl | FC1CCN(Cc2ccccc2)CC1 | FC1[CH]CN(Cc2ccccc2)CC1 + [H] | 424 |
| aminomethyl | NCN1CCC(F)CC1 | NCN1C[CH]C(F)CC1 + [H] | 424 |
| hydroxymethyl | OCN1CCC(F)CC1 | OCN1C[CH]C(F)CC1 + [H] | 424 |
| mercapto | FC1CCN(S)CC1 | FC1[CH]CN(S)CC1 + [H] | 425 |
| methylthio | CSN1CCC(F)CC1 | CSN1C[CH]C(F)CC1 + [H] | 425 |
| H | FC1CCNCC1 | FC1[CH]CNCC1 + [H] | 425 |
| formyl | O=CN1CCC(F)CC1 | O=CN1C[CH]C(F)CC1 + [H] | 425 |
| dimethylamino | CN(C)N1CCC(F)CC1 | CN(C)N1C[CH]C(F)CC1 + [H] | 425 |
| acetyl | CC(=O)N1CCC(F)CC1 | CC(=O)N1C[CH]C(F)CC1 + [H] | 425 |
| fluoro | FC1CCN(F)CC1 | FC1[CH]CN(F)CC1 + [H] | 425 |
| methoxycarbonyl | COC(=O)N1CCC(F)CC1 | COC(=O)N1C[CH]C(F)CC1 + [H] | 426 |
| carboxy | O=C(O)N1CCC(F)CC1 | O=C(O)N1C[CH]C(F)CC1 + [H] | 426 |
| acetamido | CC(=O)NN1CCC(F)CC1 | CC(=O)NN1C[CH]C(F)CC1 + [H] | 426 |
| cyano | N#CN1CCC(F)CC1 | N#CN1C[CH]C(F)CC1 + [H] | 427 |
| methoxy | CON1CCC(F)CC1 | CON1C[CH]C(F)CC1 + [H] | 427 |
| methylsulfonyl | CS(=O)(=O)N1CCC(F)CC1 | CS(=O)(=O)N1C[CH]C(F)CC1 + [H] | 427 |

| substituent | molecule | product | bond dissociation enthalpy (kJ/mol) |
| --- | --- | --- | --- |
| aminomethyl | CC(C)C(O)(O)CCN | CC(C)[C](O)CCN + [OH] | 414 |
| formyl | CC(C)C(O)(O)CC=O | CC(C)[C](O)CC=O + [OH] | 415 |
| propynyl | CC#CCC(O)(O)C(C)C | CC#CC[C](O)C(C)C + [OH] | 419 |
| 4-aminophenyl | CC(C)C(O)(O)Cc1ccc(N)cc1 | CC(C)[C](O)Cc1ccc(N)cc1 + [OH] | 419 |
| phenyl | CC(C)C(O)(O)Cc1ccccc1 | CC(C)[C](O)Cc1ccccc1 + [OH] | 419 |
| H | CC(C)C(C)(O)O | C[C](O)C(C)C + [OH] | 421 |
| 4-(trifluoromethyl)phenyl | CC(C)C(O)(O)Cc1ccc(C(F)(F)F)cc1 | CC(C)[C](O)Cc1ccc(C(F)(F)F)cc1 + [OH] | 422 |

| substituent | molecule | product | bond dissociation enthalpy (kJ/mol) |
| --- | --- | --- | --- |
| dimethylamino | C#Cc1cccc2ccc(N(C)C)cc12 | C#Cc1[c]ccc2ccc(N(C)C)cc12 + [H] | 475 |
| amino | C#Cc1cccc2ccc(N)cc12 | C#Cc1[c]ccc2ccc(N)cc12 + [H] | 476 |
| methoxy | C#Cc1cccc2ccc(OC)cc12 | C#Cc1[c]ccc2ccc(OC)cc12 + [H] | 476 |
| cyclopropyl | C#Cc1cccc2ccc(C3CC3)cc12 | C#Cc1[c]ccc2ccc(C3CC3)cc12 + [H] | 476 |
| tert-butyl | C#Cc1cccc2ccc(C(C)(C)C)cc12 | C#Cc1[c]ccc2ccc(C(C)(C)C)cc12 + [H] | 476 |
| hydroxy | C#Cc1cccc2ccc(O)cc12 | C#Cc1[c]ccc2ccc(O)cc12 + [H] | 476 |
| ethyl | C#Cc1cccc2ccc(CC)cc12 | C#Cc1[c]ccc2ccc(CC)cc12 + [H] | 476 |
| acetamido | C#Cc1cccc2ccc(NC(C)=O)cc12 | C#Cc1[c]ccc2ccc(NC(C)=O)cc12 + [H] | 476 |
| H | 1-ethynylnaphthalene, C#Cc1cccc2ccccc12 | C#Cc1[c]ccc2ccccc12 + [H] | 477 |
| vinyl | C#Cc1cccc2ccc(C=C)cc12 | C#Cc1[c]ccc2ccc(C=C)cc12 + [H] | 477 |
| fluoro | C#Cc1cccc2ccc(F)cc12 | C#Cc1[c]ccc2ccc(F)cc12 + [H] | 477 |
| acetoxy | C#Cc1cccc2ccc(OC(C)=O)cc12 | C#Cc1[c]ccc2ccc(OC(C)=O)cc12 + [H] | 477 |
| chloro | C#Cc1cccc2ccc(Cl)cc12 | C#Cc1[c]ccc2ccc(Cl)cc12 + [H] | 477 |
| bromo | C#Cc1cccc2ccc(Br)cc12 | C#Cc1[c]ccc2ccc(Br)cc12 + [H] | 477 |
| methoxycarbonyl | C#Cc1cccc2ccc(C(=O)OC)cc12 | C#Cc1[c]ccc2ccc(C(=O)OC)cc12 + [H] | 477 |
| acetyl | C#Cc1cccc2ccc(C(C)=O)cc12 | C#Cc1[c]ccc2ccc(C(C)=O)cc12 + [H] | 478 |
| formyl | C#Cc1cccc2ccc(C=O)cc12 | C#Cc1[c]ccc2ccc(C=O)cc12 + [H] | 478 |
| trifluoromethyl | C#Cc1cccc2ccc(C(F)(F)F)cc12 | C#Cc1[c]ccc2ccc(C(F)(F)F)cc12 + [H] | 478 |
| methylsulfonyl | C#Cc1cccc2ccc(S(C)(=O)=O)cc12 | C#Cc1[c]ccc2ccc(S(C)(=O)=O)cc12 + [H] | 478 |
| cyano | C#Cc1cccc2ccc(C#N)cc12 | C#Cc1[c]ccc2ccc(C#N)cc12 + [H] | 478 |